## Conformers (computed, isolated molecules, atoms numbered as in the SMILES, hydrogens last, ±0.1 kcal/mol)

### COC(=O)c1nc(O)c[nH]1

conformer: shape | energy above the lowest (kcal/mol)
1: C1-O2-C3-O4 0°; O2-C3-C5-N6 0°; N6-C7-O8-H14 0° | 0.00
2: C1-O2-C3-O4 0°; O2-C3-C5-N6 -180°; N6-C7-O8-H14 0° | 1.75
3: C1-O2-C3-O4 0°; O2-C3-C5-N6 0°; N6-C7-O8-H14 -179° | 3.85
4: C1-O2-C3-O4 180°; O2-C3-C5-N6 0°; N6-C7-O8-H14 0° | 5.77
5: C1-O2-C3-O4 0°; O2-C3-C5-N6 180°; N6-C7-O8-H14 179° | 5.91

### COC(=O)c1nc(S)c[nH]1

1: C1-O2-C3-O4 0°; O2-C3-C5-N6 0°; N6-C7-S8-H14 -1° | 0.00
2: C1-O2-C3-O4 0°; O2-C3-C5-N6 0°; N6-C7-S8-H14 -178° | 0.85
3: C1-O2-C3-O4 0°; O2-C3-C5-N6 -180°; N6-C7-S8-H14 0° | 1.89
4: C1-O2-C3-O4 0°; O2-C3-C5-N6 -179°; N6-C7-S8-H14 -39° | 1.91
5: C1-O2-C3-O4 0°; O2-C3-C5-N6 180°; N6-C7-S8-H14 178° | 2.88

### COc1c[nH]c(-c2ccccc2)n1

1: C1-O2-C3-C4 -179°; N5-C6-C7-C8 179° | 0.00
2: C1-O2-C3-C4 0°; N5-C6-C7-C8 0° | 1.11

### COc1c[nH]c(Br)n1

1: C1-O2-C3-C4 180° | 0.00
2: C1-O2-C3-C4 1° | 1.08

### COc1c[nH]c(C#N)n1

1: C1-O2-C3-C4 180° | 0.00
2: C1-O2-C3-C4 0° | 1.77

### COc1c[nH]c(C(=O)O)n1

1: C1-O2-C3-C4 -179°; N5-C6-C7-O8 0°; C6-C7-O9-H16 0°; hydrogen bond O9-H···N10 2.18 Å | 0.00
2: C1-O2-C3-C4 -1°; N5-C6-C7-O8 0°; C6-C7-O9-H16 0°; hydrogen bond O9-H···N10 2.17 Å | 0.99
3: C1-O2-C3-C4 -179°; N5-C6-C7-O8 0°; C6-C7-O9-H16 -180° | 1.58
4: C1-O2-C3-C4 179°; N5-C6-C7-O8 -180°; C6-C7-O9-H16 -180° | 3.31
5: C1-O2-C3-C4 0°; N5-C6-C7-O8 0°; C6-C7-O9-H16 180° | 3.49